Computed electron affinities of radicals (isolated molecules, 298.15 K, machine-learned potential, ±0.4 kcal/mol):

radical      anion         electron affinity (kcal/mol)
[NH]CCC#CCS  [NH-]CCC#CCS  23.9
NCCC#CC[S]   NCCC#CC[S-]   54.8